Conformers (calculated, gas phase, atoms numbered as in the SMILES, hydrogens last, ±0.1 kcal/mol)

CC(=O)C[C@@H](C)n1cnnc1/C=N/c1ccnc2ccoc12:

conformer,shape,relative energy (kcal/mol)
1,C1-C2-C4-C5 164°; C2-C4-C5-C6 169°; C4-C5-N7-C8 116°; N10-C11-C12-N13 -176°; C12-N13-C14-C15 44°,0.00
2,C1-C2-C4-C5 86°; C2-C4-C5-C6 68°; C4-C5-N7-C8 -98°; N10-C11-C12-N13 175°; C12-N13-C14-C15 43°,0.51
3,C1-C2-C4-C5 165°; C2-C4-C5-C6 169°; C4-C5-N7-C8 116°; N10-C11-C12-N13 -177°; C12-N13-C14-C15 149°,0.61
4,C1-C2-C4-C5 -169°; C2-C4-C5-C6 74°; C4-C5-N7-C8 119°; N10-C11-C12-N13 -180°; C12-N13-C14-C15 151°,1.26
5,C1-C2-C4-C5 -169°; C2-C4-C5-C6 75°; C4-C5-N7-C8 120°; N10-C11-C12-N13 178°; C12-N13-C14-C15 145°,1.31

NC(=O)CC1CCC1:

conformer,shape,relative energy (kcal/mol)
1,H9-N1-C2-O3 173°; N1-C2-C4-C5 -151°; C2-C4-C5-C6 176°,0.00
2,H9-N1-C2-O3 178°; N1-C2-C4-C5 -133°; C2-C4-C5-C6 176°,0.02
3,H9-N1-C2-O3 175°; N1-C2-C4-C5 105°; C2-C4-C5-C6 58°,0.63
4,H9-N1-C2-O3 10°; N1-C2-C4-C5 -157°; C2-C4-C5-C6 171°,0.81
5,H9-N1-C2-O3 -173°; N1-C2-C4-C5 98°; C2-C4-C5-C6 48°,1.86

C(#Cc1cnncn1)c1ccccc1:

conformer,shape,relative energy (kcal/mol)
1,differs in other angles,0.00
2,differs in other angles,0.96

CS(=O)(=O)[C@@]1(C(F)F)CC[C@H]2NCNC[C@@H]2C1:

conformer,shape,relative energy (kcal/mol)
1,C1-S2-C5-C6 78°; S2-C5-C6-F7 -67°; S2 on C5 axial; C6 on C5 equatorial; N12 on C11 equatorial; C15 on C16 equatorial; C10 on C11 equatorial; C17 on C16 equatorial,0.00
2,C1-S2-C5-C6 -77°; S2-C5-C6-F7 67°; S2 on C5 axial; C6 on C5 equatorial; N12 on C11 equatorial; C15 on C16 equatorial; C10 on C11 equatorial; C17 on C16 equatorial,0.23
3,C1-S2-C5-C6 -40°; S2-C5-C6-F7 71°; S2 on C5 axial; C6 on C5 equatorial; N12 on C11 equatorial; C15 on C16 equatorial; C10 on C11 equatorial; C17 on C16 equatorial,2.56
4,C1-S2-C5-C6 -75°; S2-C5-C6-F7 66°,3.56
5,C1-S2-C5-C6 -36°; S2-C5-C6-F7 -174°; S2 on C5 axial; C6 on C5 equatorial; N12 on C11 equatorial; C15 on C16 equatorial; C10 on C11 equatorial; C17 on C16 equatorial,3.58

CS(=O)(=O)[C@@]1(C(F)F)CC[C@H]2NCNC[C@H]2C1:

conformer,shape,relative energy (kcal/mol)
1,C1-S2-C5-C6 -48°; S2-C5-C6-F7 71°; S2 on C5 equatorial; C6 on C5 axial; N12 on C11 axial; C15 on C16 equatorial; C10 on C11 equatorial; C17 on C16 axial,0.00
2,C1-S2-C5-C6 76°; S2-C5-C6-F7 -63°,0.56
3,C1-S2-C5-C6 172°; S2-C5-C6-F7 -167°; S2 on C5 equatorial; C6 on C5 axial; N12 on C11 axial; C15 on C16 equatorial; C10 on C11 equatorial; C17 on C16 axial,1.14
4,C1-S2-C5-C6 -64°; S2-C5-C6-F7 -170°,1.28
5,C1-S2-C5-C6 -32°; S2-C5-C6-F7 -51°; S2 on C5 axial; C6 on C5 equatorial; N12 on C11 equatorial; C15 on C16 axial; C10 on C11 axial; C17 on C16 equatorial,3.45

NCC(=O)SCCF:

conformer,shape,relative energy (kcal/mol)
1,H9-N1-C2-C3 -61°; N1-C2-C3-O4 -6°; C2-C3-S5-C6 178°; C3-S5-C6-C7 82°; S5-C6-C7-F8 177°,0.00
2,H9-N1-C2-C3 -61°; N1-C2-C3-O4 -178°; C2-C3-S5-C6 180°; C3-S5-C6-C7 81°; S5-C6-C7-F8 65°,0.05
3,H9-N1-C2-C3 66°; N1-C2-C3-O4 18°; C2-C3-S5-C6 -176°; C3-S5-C6-C7 81°; S5-C6-C7-F8 66°,0.15
4,H9-N1-C2-C3 160°; N1-C2-C3-O4 -28°; C2-C3-S5-C6 175°; C3-S5-C6-C7 -80°; S5-C6-C7-F8 -66°,1.27